Bonds broken and formed (calculated, gas phase, 298.15 K, bond dissociation enthalpies in kcal/mol, ±0.7 kcal/mol)

CC(c1ccccc1)c1cccc2ccc3ccccc3c12 + Cl → CC(c1ccccc1)c1cccc2cc(Cl)c3ccccc3c12 + [H][H]; broken C-H in CC(c1ccccc1)c1cccc2ccc3ccccc3c12 113.1, Cl-H in Cl 103.0; formed C-Cl in CC(c1ccccc1)c1cccc2cc(Cl)c3ccccc3c12 97.0, H-H in [H][H] 104.1; ΔH 216.1 - 201.1 = 15.0 kcal/mol

CC(c1ccccc1)c1cncnc1 + CCl → Cc1cncnc1 + CC(Cl)c1ccccc1; broken C-C in CC(c1ccccc1)c1cncnc1 90.7, C-Cl in CCl 83.6; formed C-C in Cc1cncnc1 105.1, C-Cl in CC(Cl)c1ccccc1 72.4; ΔH 174.3 - 177.5 = -3.2 kcal/mol